**Computed proton affinities (isolated molecules, 298.15 K, ±2 kJ/mol)**

CC(=O)c1nnnn1C:

ion formed,atom,proton affinity (kJ/mol)
CC(=O)c1n[nH+]nn1C,N,860
CC(=O)c1[nH+]nnn1C,N,853
CC(=O)c1nn[nH+]n1C,N,798
CC(=[OH+])c1nnnn1C,O,778

O=Cc1ccc(S)cn1:

ion formed,atom,proton affinity (kJ/mol)
O=Cc1ccc(S)c[nH+]1,N,908
[OH+]=Cc1ccc(S)cn1,O,856
O=Cc1ccc([SH2+])cn1,S,739